Bond lengths and angles, calculated (isolated molecules, atoms numbered as in the SMILES, hydrogens last)

FCC/N=C/CCl:

bond	length (Å)
F1-C2	1.388
C2-C3	1.508
C3-N4	1.450
N4=C5	1.266
C5-C6	1.491
C6-Cl7	1.788
C2-H8	1.089
C2-H9	1.088
C3-H10	1.096
C3-H11	1.091
C5-H12	1.094
C6-H13	1.087
C6-H14	1.084

angle	value (degrees)
F1-C2-C3	109.3
C2-C3-N4	109.9
C3-N4-C5	116.7
N4-C5-C6	120.3
C5-C6-Cl7	109.6

FCC/N=C\CCl:

bond	length (Å)
F1-C2	1.392
C2-C3	1.509
C3-N4	1.452
N4=C5	1.270
C5-C6	1.502
C6-Cl7	1.787
C2-H8	1.089
C2-H9	1.088
C3-H10	1.093
C3-H11	1.090
C5-H12	1.088
C6-H13	1.082
C6-H14	1.087

angle	value (degrees)
F1-C2-C3	109.4
C2-C3-N4	110.2
C3-N4-C5	120.2
N4-C5-C6	128.9
C5-C6-Cl7	109.2

C(=C/[C@H]1CCc2nccnc21)/c1ccccc1:

bond	length (Å)
C1=C2	1.339
C2-C3	1.495
C3-C4	1.547
C4-C5	1.539
C5-C6	1.500
C6:N7	1.325
N7:C8	1.342
C8:C9	1.388
C9:N10	1.342
N10:C11	1.324
C1-C12	1.473
C12:C13	1.399
C13:C14	1.389
C14:C15	1.392
C15:C16	1.390
C16:C17	1.391
C11-C3	1.511
C17:C12	1.398
C11:C6	1.400
C1-H18	1.084
C2-H19	1.085
C3-H20	1.094
C4-H21	1.087
C4-H22	1.092
C5-H23	1.093
C5-H24	1.088
C8-H25	1.081
C9-H26	1.081
C13-H27	1.082
C14-H28	1.081
C15-H29	1.081
C16-H30	1.081
C17-H31	1.082

angle	value (degrees)
C2-C1-C12	126.5
C1-C2-C3	126.7
C2-C3-C4	113.2
C2-C3-C11	115.1
C4-C3-C11	101.5
C3-C4-C5	106.1
C4-C5-C6	102.3
C5-C6-N7	126.5
C5-C6-C11	110.6
N7-C6-C11	122.8
C6-N7-C8	114.4
N7-C8-C9	122.8
C8-C9-N10	122.7
C9-N10-C11	114.4

C(=C\[C@H]1CCc2nccnc21)/c1ccccc1:

bond	length (Å)
C1=C2	1.337
C2-C3	1.491
C3-C4	1.549
C4-C5	1.540
C5-C6	1.500
C6:N7	1.325
N7:C8	1.342
C8:C9	1.389
C9:N10	1.342
N10:C11	1.324
C1-C12	1.467
C12:C13	1.399
C13:C14	1.387
C14:C15	1.393
C15:C16	1.389
C16:C17	1.390
C11-C3	1.509
C17:C12	1.397
C11:C6	1.400
C1-H18	1.086
C2-H19	1.086
C3-H20	1.096
C4-H21	1.092
C4-H22	1.087
C5-H23	1.087
C5-H24	1.093
C8-H25	1.082
C9-H26	1.081
C13-H27	1.081
C14-H28	1.081
C15-H29	1.081
C16-H30	1.081
C17-H31	1.083

angle	value (degrees)
C2-C1-C12	126.3
C1-C2-C3	123.6
C2-C3-C4	113.9
C2-C3-C11	114.9
C4-C3-C11	101.4
C3-C4-C5	105.9
C4-C5-C6	102.3
C5-C6-N7	126.5
C5-C6-C11	110.7
N7-C6-C11	122.9
C6-N7-C8	114.3
N7-C8-C9	122.8
C8-C9-N10	122.7
C9-N10-C11	114.3